# Reaction thermochemistry, computed (isolated molecules, 298.15 K, machine-learned potential, ±0.04 eV)

reaction	ΔH (eV)
CCc1cc(NC(C)=O)ccc1C(C)(C)C + chlorine, ClCl = CCc1cc(NC(C)=O)ccc1C(C)(C)CCl + hydrogen chloride, Cl	-1.257
CCc1cc(NC(C)=O)ccc1C(C)(C)C + water, O = acetic acid, CC(=O)O + CCc1cc(N)ccc1C(C)(C)C	0.083
CCc1cc(NC(C)=O)ccc1C(C)(C)C + chlorine, ClCl = CCc1cc(NC(C)=O)cc(Cl)c1C(C)(C)C + hydrogen chloride, Cl	-0.842
CCc1cc(NC(C)=O)ccc1C(C)(C)C + nitric acid, O[N+](=O)[O-] = CCc1c(C(C)(C)C)ccc(NC(C)=O)c1[N+](=O)[O-] + water, O	-1.163